## Calculated geometry (gas phase, Å, at the energy minimum)

49
C16H25ClN6O
H 4.989 1.100 -1.316
H 2.371 3.204 2.411
H 4.176 2.192 0.985
H -0.368 -3.084 -1.146
N -3.520 -1.277 0.450
H -1.163 -1.913 2.025
N 3.861 -0.221 -0.283
H -2.202 0.319 0.303
H -1.270 -3.210 0.377
H 2.018 3.387 0.697
C -1.261 -2.768 -0.615
H 3.519 -0.856 -0.992
H -1.149 -0.178 2.348
H -5.008 -1.811 1.803
C -0.678 0.772 -1.619
H 5.675 0.508 0.045
H 3.403 0.985 2.007
H -3.526 -0.203 2.914
N 0.507 1.131 0.494
H -0.979 -1.215 -4.848
N 5.116 0.258 -0.758
H -0.564 1.237 -4.978
H 1.225 -0.421 -0.703
C -3.078 -1.173 2.694
C 1.520 0.142 0.177
N -1.247 -1.318 -0.483
C -1.749 -0.998 1.961
C -1.029 -0.598 -1.654
Cl -3.644 -3.717 1.765
C -0.675 0.746 -4.023
C -0.553 1.442 -2.826
H -3.879 -1.617 -0.426
N -1.112 -1.273 -2.803
C 2.869 0.818 -0.046
C 3.239 1.664 1.165
H 2.768 1.483 -0.922
C 0.803 1.927 1.677
H 1.604 -0.560 1.012
C -2.155 -0.748 0.504
C -0.918 -0.615 -3.949
H 0.867 1.245 2.531
C -0.436 1.581 -0.378
O -1.071 2.610 -0.186
H -0.020 2.617 1.830
C 2.128 2.655 1.500
H -3.005 -1.749 3.611
H -2.127 -3.139 -1.165
C -3.937 -1.860 1.646
H -0.334 2.501 -2.811

Structure: CN(c1ncccc1C(=O)N1CCC[C@@H](NN)C1)[C@@H]1CC[C@H](Cl)N1